Bonds broken and formed, calculated (isolated molecules, 298.15 K, bond dissociation enthalpies in kJ/mol, ±2 kJ/mol)

NCCOCCN + F -> NCF + COCCN: ΔH 28.0 kJ/mol
  broken: C-C in NCCOCCN 336.0, F-H in F 570.3
  formed: C-F in NCF 475.2, C-H in COCCN 403.1

NCC1CCCC(CN)O1 + CCl -> CC1CCCC(CN)O1 + NCCl: ΔH -22.7 kJ/mol
  broken: C-C in NCC1CCCC(CN)O1 342.6, C-Cl in CCl 349.7
  formed: C-C in CC1CCCC(CN)O1 372.2, C-Cl in NCCl 342.8

O=CC(O)C(O)C(F)F + C -> CC(O)C(F)F + O=CCO: ΔH 17.7 kJ/mol
  broken: C-C in O=CC(O)C(O)C(F)F 286.7, C-H in C 438.0
  formed: C-C in CC(O)C(F)F 374.4, C-H in O=CCO 332.6